## Conformers, calculated (isolated molecules, atoms numbered as in the SMILES, hydrogens last, ±0.4 kJ/mol)

### Cl/C=C/C=C/C=C/CCl

| conformer | shape | energy above the lowest (kJ/mol) |
| --- | --- | --- |
| 1 | C2-C3-C4-C5 180°; C4-C5-C6-C7 179°; C6-C7-C8-Cl9 -117° | 0.00 |
| 2 | C2-C3-C4-C5 180°; C4-C5-C6-C7 180°; C6-C7-C8-Cl9 0° | 2.90 |
| 3 | C2-C3-C4-C5 -179°; C4-C5-C6-C7 29°; C6-C7-C8-Cl9 115° | 12.64 |
| 4 | C2-C3-C4-C5 -179°; C4-C5-C6-C7 27°; C6-C7-C8-Cl9 -118° | 12.88 |
| 5 | C2-C3-C4-C5 32°; C4-C5-C6-C7 -180°; C6-C7-C8-Cl9 117° | 12.99 |

### Cl/C=C/C=C/C=C\CCl

| conformer | shape | energy above the lowest (kJ/mol) |
| --- | --- | --- |
| 1 | C2-C3-C4-C5 179°; C4-C5-C6-C7 178°; C6-C7-C8-Cl9 114° | 0.00 |
| 2 | C2-C3-C4-C5 180°; C4-C5-C6-C7 -40°; C6-C7-C8-Cl9 101° | 8.02 |
| 3 | C2-C3-C4-C5 -179°; C4-C5-C6-C7 40°; C6-C7-C8-Cl9 134° | 12.34 |
| 4 | C2-C3-C4-C5 31°; C4-C5-C6-C7 -180°; C6-C7-C8-Cl9 -111° | 12.72 |
| 5 | C2-C3-C4-C5 35°; C4-C5-C6-C7 39°; C6-C7-C8-Cl9 -101° | 21.26 |

### Cl/C=C/C=C\C=C\CCl

| conformer | shape | energy above the lowest (kJ/mol) |
| --- | --- | --- |
| 1 | C2-C3-C4-C5 180°; C4-C5-C6-C7 -178°; C6-C7-C8-Cl9 118° | 0.00 |
| 2 | C2-C3-C4-C5 -180°; C4-C5-C6-C7 180°; C6-C7-C8-Cl9 0° | 2.40 |
| 3 | C2-C3-C4-C5 -174°; C4-C5-C6-C7 43°; C6-C7-C8-Cl9 116° | 11.98 |
| 4 | C2-C3-C4-C5 -42°; C4-C5-C6-C7 174°; C6-C7-C8-Cl9 116° | 12.28 |
| 5 | C2-C3-C4-C5 44°; C4-C5-C6-C7 -175°; C6-C7-C8-Cl9 115° | 12.70 |

### O=CC(=O)C(=O)c1ccncc1

| conformer | shape | energy above the lowest (kJ/mol) |
| --- | --- | --- |
| 1 | O1-C2-C3-O4 -157°; C2-C3-C5-O6 57°; C3-C5-C7-C8 -179° | 0.00 |
| 2 | O1-C2-C3-O4 -179°; C2-C3-C5-O6 0°; C3-C5-C7-C8 0° | 18.50 |

### CCC/C=C/CSC

| conformer | shape | energy above the lowest (kJ/mol) |
| --- | --- | --- |
| 1 | C1-C2-C3-C4 179°; C2-C3-C4-C5 120°; C4-C5-C6-S7 113°; C5-C6-S7-C8 -66° | 0.00 |
| 2 | C1-C2-C3-C4 -178°; C2-C3-C4-C5 -117°; C4-C5-C6-S7 114°; C5-C6-S7-C8 -66° | 0.49 |
| 3 | C1-C2-C3-C4 -65°; C2-C3-C4-C5 124°; C4-C5-C6-S7 117°; C5-C6-S7-C8 -68° | 0.69 |
| 4 | C1-C2-C3-C4 179°; C2-C3-C4-C5 -1°; C4-C5-C6-S7 -114°; C5-C6-S7-C8 65° | 1.79 |
| 5 | C1-C2-C3-C4 -70°; C2-C3-C4-C5 -13°; C4-C5-C6-S7 -114°; C5-C6-S7-C8 65° | 4.19 |

### CCC/C=C\CSC

| conformer | shape | energy above the lowest (kJ/mol) |
| --- | --- | --- |
| 1 | C1-C2-C3-C4 176°; C2-C3-C4-C5 121°; C4-C5-C6-S7 -113°; C5-C6-S7-C8 64° | 0.00 |
| 2 | C1-C2-C3-C4 176°; C2-C3-C4-C5 107°; C4-C5-C6-S7 110°; C5-C6-S7-C8 -66° | 0.47 |
| 3 | C1-C2-C3-C4 -65°; C2-C3-C4-C5 136°; C4-C5-C6-S7 -123°; C5-C6-S7-C8 65° | 1.30 |
| 4 | C1-C2-C3-C4 61°; C2-C3-C4-C5 99°; C4-C5-C6-S7 111°; C5-C6-S7-C8 -66° | 2.74 |
| 5 | C1-C2-C3-C4 61°; C2-C3-C4-C5 117°; C4-C5-C6-S7 -115°; C5-C6-S7-C8 66° | 3.06 |